**Computed conformers (gas phase, atoms numbered as in the SMILES, hydrogens last, ±0.004 eV)**

C=C(NN)[C@@]12CCCCS[C@@H]1CCC[C@H]2Oc1ccccc1:

conformer: shape | energy above the lowest (eV)
1: C1-C2-N3-N4 -17°; C2-N3-N4-H26 -38°; C1-C2-C5-C6 -110°; C14-C15-O16-C17 -121°; C15-O16-C17-C18 176°; C2 on C5 axial; C6 on C5 equatorial; S10 on C11 axial; O16 on C15 equatorial | 0.000
2: C1-C2-N3-N4 -10°; C2-N3-N4-H26 75°; C1-C2-C5-C6 47°; C14-C15-O16-C17 -131°; C15-O16-C17-C18 45°; C2 on C5 equatorial; C6 on C5 axial; S10 on C11 equatorial; O16 on C15 axial | 0.025
3: C1-C2-N3-N4 -10°; C2-N3-N4-H26 162°; C1-C2-C5-C6 99°; C14-C15-O16-C17 -81°; C15-O16-C17-C18 180°; C2 on C5 axial; C6 on C5 equatorial; S10 on C11 axial; O16 on C15 equatorial | 0.121
4: C1-C2-N3-N4 -11°; C2-N3-N4-H26 177°; C1-C2-C5-C6 46°; C14-C15-O16-C17 -133°; C15-O16-C17-C18 -139°; C2 on C5 equatorial; C6 on C5 axial; S10 on C11 equatorial; O16 on C15 axial | 0.193
5: C1-C2-N3-N4 -11°; C2-N3-N4-H26 -38°; C1-C2-C5-C6 51°; C14-C15-O16-C17 -85°; C15-O16-C17-C18 -176°; C2 on C5 equatorial; C6 on C5 axial; S10 on C11 equatorial; O16 on C15 axial | 0.217

C=C(NN)[C@@]12CCCCS[C@H]1CCC[C@H]2Oc1ccccc1:

1: C1-C2-N3-N4 -17°; C2-N3-N4-H26 79°; C1-C2-C5-C6 94°; C14-C15-O16-C17 -76°; C15-O16-C17-C18 133°; C2 on C5 axial; C6 on C5 equatorial; S10 on C11 equatorial; O16 on C15 equatorial | 0.000
2: C1-C2-N3-N4 16°; C2-N3-N4-H26 40°; C1-C2-C5-C6 107°; C14-C15-O16-C17 -90°; C15-O16-C17-C18 -168°; C2 on C5 axial; C6 on C5 equatorial; S10 on C11 equatorial; O16 on C15 equatorial | 0.012
3: C1-C2-N3-N4 -12°; C2-N3-N4-H26 -84°; C1-C2-C5-C6 93°; C14-C15-O16-C17 -84°; C15-O16-C17-C18 5°; C2 on C5 axial; C6 on C5 equatorial; S10 on C11 equatorial; O16 on C15 equatorial | 0.034
4: C1-C2-N3-N4 17°; C2-N3-N4-H26 40°; C1-C2-C5-C6 108°; C14-C15-O16-C17 -84°; C15-O16-C17-C18 -52°; C2 on C5 axial; C6 on C5 equatorial; S10 on C11 equatorial; O16 on C15 equatorial | 0.061
5: C1-C2-N3-N4 -13°; C2-N3-N4-H26 -89°; C1-C2-C5-C6 -112°; C14-C15-O16-C17 -83°; C15-O16-C17-C18 5°; C2 on C5 axial; C6 on C5 equatorial; S10 on C11 equatorial; O16 on C15 equatorial | 0.061